## Conformers, computed (isolated molecules, atoms numbered as in the SMILES, hydrogens last, ±0.004 eV)

### C=CCCOC(=O)/C=C/C#CC

| conformer | shape | relative energy (eV) |
| --- | --- | --- |
| 1 | C1-C2-C3-C4 114°; C2-C3-C4-O5 179°; C3-C4-O5-C6 -83°; C4-O5-C6-O7 -1°; O5-C6-C8-C9 -179° | 0.000 |
| 2 | C1-C2-C3-C4 120°; C2-C3-C4-O5 -60°; C3-C4-O5-C6 -80°; C4-O5-C6-O7 -2°; O5-C6-C8-C9 178° | 0.005 |
| 3 | C1-C2-C3-C4 -120°; C2-C3-C4-O5 -64°; C3-C4-O5-C6 178°; C4-O5-C6-O7 0°; O5-C6-C8-C9 -180° | 0.008 |
| 4 | C1-C2-C3-C4 -117°; C2-C3-C4-O5 -177°; C3-C4-O5-C6 179°; C4-O5-C6-O7 -1°; O5-C6-C8-C9 -180° | 0.011 |
| 5 | C1-C2-C3-C4 -122°; C2-C3-C4-O5 66°; C3-C4-O5-C6 -177°; C4-O5-C6-O7 0°; O5-C6-C8-C9 -180° | 0.016 |

### C=CCCOC(=O)/C=C/C(N)=O

| conformer | shape | relative energy (eV) |
| --- | --- | --- |
| 1 | C1-C2-C3-C4 -114°; C2-C3-C4-O5 179°; C3-C4-O5-C6 82°; C4-O5-C6-O7 1°; O5-C6-C8-C9 180° | 0.000 |
| 2 | C1-C2-C3-C4 -120°; C2-C3-C4-O5 -64°; C3-C4-O5-C6 179°; C4-O5-C6-O7 0°; O5-C6-C8-C9 180° | 0.004 |
| 3 | C1-C2-C3-C4 120°; C2-C3-C4-O5 -58°; C3-C4-O5-C6 -79°; C4-O5-C6-O7 -2°; O5-C6-C8-C9 177° | 0.004 |
| 4 | C1-C2-C3-C4 -115°; C2-C3-C4-O5 -173°; C3-C4-O5-C6 -82°; C4-O5-C6-O7 -1°; O5-C6-C8-C9 179° | 0.004 |
| 5 | C1-C2-C3-C4 -117°; C2-C3-C4-O5 -178°; C3-C4-O5-C6 179°; C4-O5-C6-O7 -1°; O5-C6-C8-C9 -179° | 0.008 |

### C=CCCOC(=O)/C=C/C1CC1

| conformer | shape | relative energy (eV) |
| --- | --- | --- |
| 1 | C1-C2-C3-C4 -115°; C2-C3-C4-O5 59°; C3-C4-O5-C6 80°; C4-O5-C6-O7 5°; O5-C6-C8-C9 8° | 0.000 |
| 2 | C1-C2-C3-C4 1°; C2-C3-C4-O5 -65°; C3-C4-O5-C6 -81°; C4-O5-C6-O7 -4°; O5-C6-C8-C9 -8° | 0.027 |
| 3 | C1-C2-C3-C4 -114°; C2-C3-C4-O5 -179°; C3-C4-O5-C6 82°; C4-O5-C6-O7 1°; O5-C6-C8-C9 179° | 0.043 |
| 4 | C1-C2-C3-C4 -113°; C2-C3-C4-O5 -174°; C3-C4-O5-C6 -82°; C4-O5-C6-O7 -1°; O5-C6-C8-C9 179° | 0.052 |
| 5 | C1-C2-C3-C4 2°; C2-C3-C4-O5 -66°; C3-C4-O5-C6 -81°; C4-O5-C6-O7 -1°; O5-C6-C8-C9 -180° | 0.075 |

### C=CCCOC(=O)/C=C/CCO

| conformer | shape | relative energy (eV) |
| --- | --- | --- |
| 1 | C1-C2-C3-C4 -117°; C2-C3-C4-O5 63°; C3-C4-O5-C6 -98°; C4-O5-C6-O7 -6°; O5-C6-C8-C9 -179° | 0.000 |
| 2 | C1-C2-C3-C4 -114°; C2-C3-C4-O5 -174°; C3-C4-O5-C6 -83°; C4-O5-C6-O7 -1°; O5-C6-C8-C9 178° | 0.012 |
| 3 | C1-C2-C3-C4 -119°; C2-C3-C4-O5 -64°; C3-C4-O5-C6 177°; C4-O5-C6-O7 1°; O5-C6-C8-C9 177° | 0.015 |
| 4 | C1-C2-C3-C4 -116°; C2-C3-C4-O5 -177°; C3-C4-O5-C6 -178°; C4-O5-C6-O7 -1°; O5-C6-C8-C9 -177° | 0.018 |
| 5 | C1-C2-C3-C4 117°; C2-C3-C4-O5 176°; C3-C4-O5-C6 179°; C4-O5-C6-O7 0°; O5-C6-C8-C9 -3° | 0.047 |

### C=CCCOC(=O)/C=C/Cc1ccccc1

| conformer | shape | relative energy (eV) |
| --- | --- | --- |
| 1 | C1-C2-C3-C4 -115°; C2-C3-C4-O5 -173°; C3-C4-O5-C6 -82°; C4-O5-C6-O7 -1°; O5-C6-C8-C9 180° | 0.000 |
| 2 | C1-C2-C3-C4 -118°; C2-C3-C4-O5 -60°; C3-C4-O5-C6 -83°; C4-O5-C6-O7 -1°; O5-C6-C8-C9 -179° | 0.004 |
| 3 | C1-C2-C3-C4 -115°; C2-C3-C4-O5 -179°; C3-C4-O5-C6 81°; C4-O5-C6-O7 1°; O5-C6-C8-C9 178° | 0.016 |
| 4 | C1-C2-C3-C4 -118°; C2-C3-C4-O5 57°; C3-C4-O5-C6 78°; C4-O5-C6-O7 2°; O5-C6-C8-C9 179° | 0.020 |
| 5 | C1-C2-C3-C4 -114°; C2-C3-C4-O5 -172°; C3-C4-O5-C6 -81°; C4-O5-C6-O7 0°; O5-C6-C8-C9 -179° | 0.024 |

### C=CCCOC(=O)/C=C/N(C)C

| conformer | shape | relative energy (eV) |
| --- | --- | --- |
| 1 | C1-C2-C3-C4 -116°; C2-C3-C4-O5 -179°; C3-C4-O5-C6 82°; C4-O5-C6-O7 1°; O5-C6-C8-C9 -180° | 0.000 |
| 2 | C1-C2-C3-C4 -115°; C2-C3-C4-O5 -173°; C3-C4-O5-C6 -82°; C4-O5-C6-O7 -1°; O5-C6-C8-C9 -179° | 0.007 |
| 3 | C1-C2-C3-C4 -113°; C2-C3-C4-O5 -172°; C3-C4-O5-C6 -81°; C4-O5-C6-O7 0°; O5-C6-C8-C9 -179° | 0.007 |
| 4 | C1-C2-C3-C4 -120°; C2-C3-C4-O5 -64°; C3-C4-O5-C6 178°; C4-O5-C6-O7 0°; O5-C6-C8-C9 180° | 0.010 |
| 5 | C1-C2-C3-C4 -119°; C2-C3-C4-O5 63°; C3-C4-O5-C6 -100°; C4-O5-C6-O7 -4°; O5-C6-C8-C9 180° | 0.014 |